**Bond dissociation enthalpies (calculated, gas phase, 298.15 K, from a machine-learned potential, ±0.5 kcal/mol)**

**CC(C)c1coc(Oc2ccccc2)n1**

bond	radicals formed	bond dissociation enthalpy (kcal/mol)
C-O	CC(C)c1coc([O])n1 + [c]1ccccc1 (phenyl radical)	67.5
C-C	[CH3] (methyl radical) + C[CH]c1coc(Oc2ccccc2)n1	77.3
C-H	C[C](C)c1coc(Oc2ccccc2)n1 + [H] (hydrogen atom)	85.7
C-O	CC(C)c1co[c]n1 + [O]c1ccccc1 (phenoxy radical)	88.4
C-H	[CH2]C(C)c1coc(Oc2ccccc2)n1 + [H] (hydrogen atom)	102.7
C-C	C[CH]C (isopropyl radical) + [c]1coc(Oc2ccccc2)n1	110.1
C-H	CC(C)c1coc(Oc2c[c]ccc2)n1 + [H] (hydrogen atom)	112.9
C-H	CC(C)c1coc(Oc2cc[c]cc2)n1 + [H] (hydrogen atom)	113.5
C-H	CC(C)c1coc(Oc2[c]cccc2)n1 + [H] (hydrogen atom)	113.5
C-H	CC(C)c1[c]oc(Oc2ccccc2)n1 + [H] (hydrogen atom)	121.8

**C=CCC(C)CC1CC1**

bond	radicals formed	bond dissociation enthalpy (kcal/mol)
C-C	[CH2]C=C (allyl radical) + C[CH]CC1CC1	73.4
C-H	C=C[CH]C(C)CC1CC1 + [H] (hydrogen atom)	85.4
C-C	C=CC[CH]C + [CH2]C1CC1	85.4
C-C	C=CC[CH]CC1CC1 + [CH3] (methyl radical)	89.0
C-H	C=CCC(C)[CH]C1CC1 + [H] (hydrogen atom)	97.2
C-H	C=CC[C](C)CC1CC1 + [H] (hydrogen atom)	97.3
C-C	[CH2]C(C)CC=C + [CH]1CC1	98.3
C-C	[CH]=C (vinyl radical) + [CH2]C(C)CC1CC1	100.8
C-H	[CH2]C(CC=C)CC1CC1 + [H] (hydrogen atom)	101.7
C-H	C=CCC(C)C[C]1CC1 + [H] (hydrogen atom)	105.6
C-H	C=[C]CC(C)CC1CC1 + [H] (hydrogen atom)	107.6
C-H	C=CCC(C)CC1[CH]C1 + [H] (hydrogen atom)	108.7
C-H	[CH]=CCC(C)CC1CC1 + [H] (hydrogen atom)	111.1

**NC(=O)c1ccc(C(N)=O)cc1**

bond	radicals formed	bond dissociation enthalpy (kcal/mol)
C-N	[NH2] (amino radical) + NC(=O)c1ccc([C]=O)cc1	98.7
C-C	N[C]=O + NC(=O)c1cc[c]cc1	100.5
N-H	[NH]C(=O)c1ccc(C(N)=O)cc1 + [H] (hydrogen atom)	110.9
C-H	NC(=O)c1[c]cc(C(N)=O)cc1 + [H] (hydrogen atom)	111.0